**Bond dissociation enthalpies (calculated, isolated molecules, 298.15 K, machine-learned potential, ±0.5 kcal/mol)**

CSc1ccc(OC(C)=O)s1

bond: radicals formed | bond dissociation enthalpy (kcal/mol)
C-S: [CH3] + CC(=O)Oc1ccc([S])s1 | 60.4
C-S: C[S] + CC(=O)Oc1cc[c]s1 | 91.0
C-O: CSc1cc[c]s1 + CC([O])=O | 98.8
C-O: CSc1ccc([O])s1 + C[C]=O | 55.9
C-C: CSc1ccc(O[C]=O)s1 + [CH3] | 93.4
C-H: [CH2]Sc1ccc(OC(C)=O)s1 + [H] | 94.8
C-H: CSc1[c]cc(OC(C)=O)s1 + [H] | 115.7
C-H: CSc1c[c]c(OC(C)=O)s1 + [H] | 115.9
C-H: [CH2]C(=O)Oc1ccc(SC)s1 + [H] | 98.1

CS(=O)(=O)c1nc(CO)cs1

C-S: [CH3] + O=[S](=O)c1nc(CO)cs1 | 73.5
C-S: C[S](=O)=O + OCc1cs[c]n1 | 77.6
C-C: CS(=O)(=O)c1n[c]cs1 + [CH2]O | 103.3
C-O: [CH2]c1csc(S(C)(=O)=O)n1 + [OH] | 82.7
C-H: [CH2]S(=O)(=O)c1nc(CO)cs1 + [H] | 104.7
C-H: CS(=O)(=O)c1nc([CH]O)cs1 + [H] | 82.5
O-H: CS(=O)(=O)c1nc(C[O])cs1 + [H] | 105.4
C-H: CS(=O)(=O)c1nc(CO)[c]s1 + [H] | 118.9

O=Cc1cnc(C(=O)O)nc1

C-C: [CH]=O + O=C(O)c1nc[c]cn1 | 98.0
C-C: O=Cc1cn[c]nc1 + O=[C]O | 98.0
C-O: O=[C]c1ncc(C=O)cn1 + [OH] | 108.6
C-H: O=[C]c1cnc(C(=O)O)nc1 + [H] | 91.6
C-H: O=Cc1[c]nc(C(=O)O)nc1 + [H] | 107.3
O-H: [O]C(=O)c1ncc(C=O)cn1 + [H] | 110.4

C=Cc1cc2ccc(N)cc2o1

C-C: [CH]=C + Nc1ccc2c[c]oc2c1 | 126.8
C-N: C=Cc1cc2cc[c]cc2o1 + [NH2] | 103.8
C-H: [CH]=Cc1cc2ccc(N)cc2o1 + [H] | 112.9
C-H: C=[C]c1cc2ccc(N)cc2o1 + [H] | 103.3
C-H: C=Cc1[c]c2ccc(N)cc2o1 + [H] | 120.0
C-H: C=Cc1cc2[c]cc(N)cc2o1 + [H] | 113.3
C-H: C=Cc1cc2c[c]c(N)cc2o1 + [H] | 113.7
N-H: C=Cc1cc2ccc([NH])cc2o1 + [H] | 87.9
C-H: C=Cc1cc2ccc(N)[c]c2o1 + [H] | 115.8

NC=C(c1ccco1)C1CC1

C-N: [NH2] + [CH]=C(c1ccco1)C1CC1 | 105.3
C-C: NC=[C]C1CC1 + [c]1ccco1 | 126.3
C-C: NC=[C]c1ccco1 + [CH]1CC1 | 105.7
N-H: [NH]C=C(c1ccco1)C1CC1 + [H] | 81.5
C-H: N[C]=C(c1ccco1)C1CC1 + [H] | 108.5
C-H: NC=C(c1[c]cco1)C1CC1 + [H] | 120.2
C-H: NC=C(c1c[c]co1)C1CC1 + [H] | 119.7
C-H: NC=C(c1cc[c]o1)C1CC1 + [H] | 119.8
C-H: NC=C([C]1CC1)c1ccco1 + [H] | 95.2
C-H: NC=C(c1ccco1)C1[CH]C1 + [H] | 108.3

Sn1cccc1

N-S: [SH] + C1=C[N]C=C1 | 56.9
S-H: [S]n1cccc1 + [H] | 74.6
C-H: Sn1[c]ccc1 + [H] | 120.7
C-H: Sn1c[c]cc1 + [H] | 119.0